Electron affinities of radicals (calculated, isolated molecules, 298.15 K, ±0.02 eV):

| radical | anion | electron affinity (eV) |
| --- | --- | --- |
| [CH2]C(=O)C1SC1(N)F | [CH2-]C(=O)C1SC1(N)F | 2.651 |
| CC(=O)[C]1SC1(N)F | CC(=O)[C-]1SC1(N)F | 2.051 |
| O=[N+]([O-])c1cccc(S(=O)(=O)[N]CF)c1 | O=[N+]([O-])c1cccc(S(=O)(=O)[N-]CF)c1 | 4.010 |
| [O]C(=O)c1ccc(C(=O)O)o1 | O=C([O-])c1ccc(C(=O)O)o1 | 4.210 |
| [O]C(=O)c1oc(C2CC2)cc1Cc1ccccc1 | O=C([O-])c1oc(C2CC2)cc1Cc1ccccc1 | 3.773 |
| O=C[CH]OC[SiH3] | O=C[CH-]OC[SiH3] | 1.680 |